Geometry, computed (gas phase, Å, at the energy minimum):

23
C7H12O3S
C -1.01 -1.95 0.18
H -2.28 0.91 0.83
H 0.57 -0.81 -1.98
H -0.02 0.85 -2.25
H 2.73 2.85 1.48
C -0.15 -0.19 -2.51
H -2.92 -1.04 -0.18
S -1.84 -0.74 -2.21
C -0.46 -0.13 1.43
C -1.88 -0.83 -0.40
O 1.70 -0.52 0.41
C 0.97 0.19 1.04
H -0.10 -2.10 -0.41
O 1.30 1.42 1.46
H -1.54 -2.90 0.26
H -0.94 1.15 -0.28
C -1.43 0.42 0.36
H 2.66 1.90 -0.04
O -0.68 -1.52 1.49
C 2.60 1.86 1.05
H 3.36 1.18 1.42
H -0.65 0.29 2.42
H 0.01 -0.30 -3.58
SMILES: COC(=O)[C@H]1C[C@@H](SC)CO1

29
C12H14O3
C 1.43 -0.58 -0.62
C -2.37 1.38 0.82
H 4.38 -2.81 -1.80
O -0.13 1.88 1.58
H 1.72 1.66 0.75
C 0.28 0.28 -0.16
H 4.30 -1.98 0.54
C 1.49 -1.05 -1.92
C 3.51 -1.73 -0.16
C -1.16 0.92 1.61
H -0.38 0.45 -1.02
H -4.53 0.78 -0.55
H -4.85 2.14 0.54
C 2.54 -1.85 -2.35
H -5.46 0.51 0.95
H 2.57 -2.21 -3.37
C 0.69 1.65 0.42
C 2.46 -0.92 0.26
H 0.70 -0.78 -2.62
C -0.55 -0.33 0.98
C -4.66 1.08 0.49
H 2.44 -0.57 1.28
C 3.56 -2.19 -1.47
H -1.29 -1.04 0.63
H 0.52 2.45 -0.30
O -2.34 2.16 -0.10
O -3.48 0.76 1.24
H -1.46 0.77 2.65
H 0.09 -0.82 1.70
SMILES: COC(=O)[C@H]1C[C@H](c2ccccc2)CO1

23
C7H10O6
H -0.71 0.74 -1.90
H -0.93 1.93 0.62
O 2.72 2.94 -3.02
O 0.04 -2.30 0.27
H -1.53 -3.76 1.77
H -1.98 -2.92 3.28
C 1.11 0.65 -0.69
H -0.66 0.81 1.98
O 2.47 1.75 -2.27
O -1.52 -1.68 1.75
C -0.76 -1.50 0.67
H -2.11 -0.06 -0.14
H 1.94 -0.04 -0.76
C 1.44 1.93 -1.43
C -1.31 -2.93 2.43
O 0.86 2.98 -1.33
C -0.50 0.97 0.92
C -0.21 0.04 -1.23
O 0.90 0.95 0.68
H -0.02 -0.89 -1.76
H -0.27 -3.00 2.75
C -1.04 -0.15 0.03
H 2.06 3.54 -2.62
SMILES: COC(=O)[C@H]1CO[C@H](C(=O)OO)C1

23
C7H10O6
C -0.36 -2.43 -2.29
H 0.44 -2.29 -3.01
H -0.99 1.41 -1.69
H -2.68 1.11 -0.10
O 1.98 0.52 2.32
O 2.67 -0.68 2.71
C 0.39 1.80 -0.04
C 0.04 -0.38 -1.26
H 0.01 -3.00 -1.44
H -1.88 -0.40 0.41
C 0.04 1.50 1.42
H 1.42 1.58 -0.29
H -1.20 -2.94 -2.75
O 1.20 -0.68 -1.12
C -0.60 0.91 -0.80
O -1.35 1.33 1.43
H 0.30 2.31 2.09
H 1.97 -1.35 2.52
C -1.74 0.67 0.22
O -0.87 -1.16 -1.86
O 0.28 -0.88 1.88
C 0.74 0.23 1.89
H 0.18 2.85 -0.23
SMILES: COC(=O)[C@H]1CO[C@@H](C(=O)OO)C1